Relaxed molecules, computed positions (nm). Atoms in the order of the SMILES, hydrogens last

C#C[C@@H]1C=C[C@@H](C(=C)C)C=C1:

atom x y z
C1 -0.0553 -0.4257 -0.1298
C2 -0.0730 -0.3114 -0.0958
C3 -0.0935 -0.1720 -0.0539
C4 -0.0346 -0.0769 -0.1548
C5 0.0495 0.0212 -0.1228
C6 0.0963 0.0505 0.0169
C7 0.0566 0.1910 0.0589
C8 0.1493 0.2827 0.0871
C9 -0.0903 0.2201 0.0662
C10 0.0454 -0.0511 0.1151
C11 -0.0388 -0.1496 0.0845
H12 -0.0395 -0.5263 -0.1597
H13 -0.2020 -0.1561 -0.0510
H14 -0.0636 -0.0923 -0.2579
H15 0.0872 0.0863 -0.2007
H16 0.2057 0.0474 0.0177
H17 0.1218 0.3830 0.1170
H18 0.2548 0.2596 0.0811
H19 -0.1375 0.2052 -0.0310
H20 -0.1082 0.3224 0.0986
H21 -0.1395 0.1523 0.1362
H22 0.0802 -0.0408 0.2172
H23 -0.0709 -0.2194 0.1608

CS/C=C\CC(F)F:

atom x y z
C1 0.2886 0.1056 -0.0729
S2 0.1604 0.0189 0.0192
C3 0.0235 0.0507 -0.0850
C4 -0.1041 0.0359 -0.0476
C5 -0.1464 -0.0082 0.0892
C6 -0.1688 -0.1572 0.0947
F7 -0.2702 -0.1923 0.0110
F8 -0.2064 -0.1940 0.2199
H9 0.3816 0.0903 -0.0188
H10 0.2673 0.2121 -0.0781
H11 0.2986 0.0641 -0.1729
H12 0.0479 0.0807 -0.1861
H13 -0.1814 0.0524 -0.1214
H14 -0.2397 0.0397 0.1190
H15 -0.0699 0.0166 0.1628
H16 -0.0810 -0.2155 0.0670